Computed forces (±0.9 kJ/mol/Å), one bond to hydrogen stretched or pressed. Atoms in the order of the SMILES, hydrogens last

molecule,bond,relaxed length (Å),length (Å),"force on H, away from its neighbour (kJ/mol/Å)",energy above the relaxed shape (kJ/mol)
C#CC/C=N/OC(=O)CC(C)(C)C,C12–H24,1.091,1.003,357.7,14.4
CC(=O)O[C@@H]1CC[C@@H]1C(N)=O,C1–H14,1.088,1.305,-389.7,52.0